Bond dissociation enthalpy by substituent (computed, isolated molecules, 298.15 K, machine-learned potential, ±0.02 eV)

substituent: molecule; product; bond dissociation enthalpy (eV)
tert-butyl: CCN(C)C(=O)CC(C)(C)C; CC[N]C + CC(C)(C)C[C]=O; 3.842
trifluoromethyl: CCN(C)C(=O)CC(F)(F)F; CC[N]C + O=[C]CC(F)(F)F; 3.955
cyano: CCN(C)C(=O)CC#N; CC[N]C + N#CC[C]=O; 4.051
phenyl: CCN(C)C(=O)Cc1ccccc1; CC[N]C + O=[C]Cc1ccccc1; 3.974
mercapto: CCN(C)C(=O)CS; CC[N]C + O=[C]CS; 3.927
methoxycarbonyl: CCN(C)C(=O)CC(=O)OC; CC[N]C + COC(=O)C[C]=O; 3.982
methylthio: CCN(C)C(=O)CSC; CC[N]C + CSC[C]=O; 3.947
acetoxy: CCN(C)C(=O)COC(C)=O; CC[N]C + CC(=O)OC[C]=O; 3.950
amino: CCN(C)C(=O)CN; CC[N]C + NC[C]=O; 3.891
methoxy: CCN(C)C(=O)COC; CC[N]C + COC[C]=O; 3.911
H: CCN(C)C(C)=O; CC[N]C + C[C]=O; 3.896
dimethylamino: CCN(C)C(=O)CN(C)C; CC[N]C + CN(C)C[C]=O; 3.870
methyl: CCC(=O)N(C)CC; CC[C]=O + CC[N]C; 3.893
bromo: CCN(C)C(=O)CBr; CC[N]C + O=[C]CBr; 3.907
aminomethyl: CCN(C)C(=O)CCN; CC[N]C + NCC[C]=O; 3.952
nitro: CCN(C)C(=O)C[N+](=O)[O-]; CC[N]C + O=[C]C[N+](=O)[O-]; 4.028
carbamoyl: CCN(C)C(=O)CC(N)=O; CC[N]C + NC(=O)C[C]=O; 4.047
2-thienyl: CCN(C)C(=O)Cc1cccs1; CC[N]C + O=[C]Cc1cccs1; 3.980
hydroxymethyl: CCN(C)C(=O)CCO; CC[N]C + O=[C]CCO; 4.011
methylsulfonyl: CCN(C)C(=O)CS(C)(=O)=O; CC[N]C + CS(=O)(=O)C[C]=O; 4.132